Deprotonation enthalpies, computed (isolated molecules, 298.15 K, ±0.4 kcal/mol)

Cn1c(N)nnc1O:

ion formed: atom; deprotonation enthalpy (kcal/mol)
Cn1c(N)nnc1[O-]: O; 339.6
Cn1c([NH-])nnc1O: N; 357.3

C=CCC(S)=NO:

C=CCC([S-])=NO: S; 327.2

C=COC(=O)CO:

C=COC(=O)[CH-]O: C; 361.3
C=COC(=O)C[O-]: O; 363.8

O=CCC=CC(=O)CF:

O=C[CH-]C=CC(=O)CF: C; 329.1
O=CCC=CC(=O)[CH-]F: C; 353.0